# Isomers, computed (gas phase, 298.15 K)

## C10H21N3O (±0.2 kcal/mol)

isomer                                   enthalpy above the lowest of these (kcal/mol)
C[C@@H]1CC[C@H]2[C@@H](CCN2CN)O[C@@H]1N  3.9
C[C@@H]1CC[C@@H]2[C@H](CCN2CN)O[C@@H]1N  2.9
C[C@@H]1CC[C@@H]2[C@H](CCN2CN)O[C@H]1N   0.9
C[C@@H]1CC[C@@H]2[C@@H](CCN2CN)O[C@H]1N  0.0

## C13H25N3O5S (±0.3 kcal/mol)

isomer                                                               enthalpy above the lowest of these (kcal/mol)
CCN1C[C@@H](O[C@@H](N)S(C)(=O)=O)[C@@]2(C(N)=O)C[C@H](OC)[C@@H]2C1   16.4
CCN1C[C@@H](O[C@H](N)S(C)(=O)=O)[C@@]2(C(N)=O)C[C@H](OC)[C@@H]2C1    14.5
CCN1C[C@@H](O[C@@H](N)S(C)(=O)=O)[C@@]2(C(N)=O)C[C@@H](OC)[C@@H]2C1  12.4
CCN1C[C@@H](O[C@@H](N)S(C)(=O)=O)[C@]2(C(N)=O)C[C@@H](OC)[C@@H]2C1   0.0

## C4H8ClNS (±0.17 kcal/mol)

isomer                  enthalpy above the lowest of these (kcal/mol)
S[C@@H]1C[C@@H](Cl)CN1  1.1
S[C@@H]1C[C@H](Cl)CN1   0.0

## C7H10O4 (±0.5 kcal/mol)

isomer                         enthalpy above the lowest of these (kcal/mol)
O=CCC(=O)C[C@@H](O)[C@@H]1CO1  12.1
O=C[C@@H](O)C(=O)OCC1CC1       0.0

## C12H13NO4 (±0.3 kcal/mol)

isomer                                     enthalpy above the lowest of these (kcal/mol)
C=CO[C@@H](/C=C\c1ccc([N+](=O)[O-])cc1)CO  1.4
C=CO[C@@H](/C=C/c1ccc([N+](=O)[O-])cc1)CO  0.0

## C10H12FN5O4S2 (±0.3 kcal/mol)

isomer                                                         enthalpy above the lowest of these (kcal/mol)
O=C[C@@]1([N+](=O)[O-])C[C@@H](/C(F)=N\O)[C@H](NCc2ncns2)CS1   1.9
O=C[C@@]1([N+](=O)[O-])C[C@@H](/C(F)=N\O)[C@@H](NCc2ncns2)CS1  1.8
O=C[C@@]1([N+](=O)[O-])C[C@@H](/C(F)=N/O)[C@H](NCc2ncns2)CS1   1.2
O=C[C@@]1([N+](=O)[O-])C[C@@H](/C(F)=N/O)[C@@H](NCc2ncns2)CS1  0.0